**Isomers (calculated, gas phase, 298.15 K)**

C6H6BN7O5S (±1.3 kJ/mol):

isomer	relative enthalpy (kJ/mol)
CS/C(=C\C#N)OB(O)O/N=C(\c1nn[nH]n1)[N+](=O)[O-]	0
CS/C(=C/C#N)OB(O)O/N=C(/c1nn[nH]n1)[N+](=O)[O-]	4
CS/C(=C\C#N)OB(O)O/N=C(/c1nn[nH]n1)[N+](=O)[O-]	11
CS/C(=C/C#N)OB(O)O/N=C(\c1nn[nH]n1)[N+](=O)[O-]	11

C7H12FN5O2S (±1.1 kJ/mol):

isomer	relative enthalpy (kJ/mol)
CN[C@@](F)(C=O)[C@@H](Oc1nnns1)N(C)C	0
CN[C@@](F)(C=O)[C@H](Oc1nnns1)N(C)C	2

C13H18N5O2P (±1.3 kJ/mol):

isomer	relative enthalpy (kJ/mol)
CC[P@@](C)NCc1cnc(O[C@@H](O)c2ccccn2)nn1	3
CC[P@@](C)NCc1cnc(O[C@H](O)c2ccccn2)nn1	0

C6H9NO2S (±0.8 kJ/mol):

isomer	relative enthalpy (kJ/mol)
CS[C@@H]1NC(=O)[C@@H]1C(C)=O	9
CS[C@@H]1NC(=O)[C@H]1C(C)=O	0

C8H10S (±0.8 kJ/mol):

isomer	relative enthalpy (kJ/mol)
C=CCS/C=C/C#CC	4
C=CCS/C=C\C#CC	0

C15H14FN (±1.1 kJ/mol):

isomer	relative enthalpy (kJ/mol)
Fc1ccc([C@@H]2C[N@@]2Cc2ccccc2)cc1	0
Fc1ccc([C@@H]2C[N@]2Cc2ccccc2)cc1	8

C11H20OS (±2 kJ/mol):

isomer	relative enthalpy (kJ/mol)
C=C[C@@H](OC/C=C\SC)C(C)(C)C	118
C=C[C@@H](OC/C=C/C(C)(C)C)SC	117
CC(C)(C)CSC(=O)CC1CCC1	0
C=C[C@@H](CCO)S/C=C/C(C)(C)C	86
C=C[C@@H](C[C@H](C=C)[S@@](C)=O)C(C)C	143

C7H12BNO3 (±0.9 kJ/mol):

isomer	relative enthalpy (kJ/mol)
C=C[C@@H](N/C=C/B(O)O)C(C)=O	8
C=C[C@@H](N/C=C\B(O)O)C(C)=O	0